# Effects of one substituent (computed, gas phase, 298.15 K, ±1.9 kJ/mol)

## Bond dissociation enthalpy

substituent: molecule; product; bond dissociation enthalpy (kJ/mol)
chloro: CC(=O)NC(N)C(=O)OCCl; CC(=O)NC(N)[C]=O + [O]CCl; 403
bromo: CC(=O)NC(N)C(=O)OCBr; CC(=O)NC(N)[C]=O + [O]CBr; 407
cyclopropyl: CC(=O)NC(N)C(=O)OCC1CC1; CC(=O)NC(N)[C]=O + [O]CC1CC1; 425
tert-butyl: CC(=O)NC(N)C(=O)OCC(C)(C)C; CC(=O)NC(N)[C]=O + CC(C)(C)C[O]; 425
hydroxymethyl: CC(=O)NC(N)C(=O)OCCO; CC(=O)NC(N)[C]=O + [O]CCO; 430

substituent: molecule; product; bond dissociation enthalpy (kJ/mol)
isopropenyl: C=C(C)C(Cl)CBr; C=C(C)[CH]Cl + [CH2]Br; 316
ethynyl: C#CC(Cl)CBr; C#C[CH]Cl + [CH2]Br; 318
trifluoromethyl: FC(F)(F)C(Cl)CBr; FC(F)(F)[CH]Cl + [CH2]Br; 362
methylsulfonyl: CS(=O)(=O)C(Cl)CBr; CS(=O)(=O)[CH]Cl + [CH2]Br; 362
H: ClCCBr; [CH2]Cl + [CH2]Br; 369

## Proton affinity

substituent: molecule; product; proton affinity (kJ/mol)
fluoro: FCNCS; FC[NH2+]CS; 853
mercapto: SCNCS; SC[NH2+]CS; 896
vinyl: C=CCNCS; C=CC[NH2+]CS; 916
isopropyl: CC(C)CNCS; CC(C)C[NH2+]CS; 928
aminomethyl: NCCNCS; NCC[NH2+]CS; 952